## Tautomers (computed, gas phase, 298.15 K, ±0.02 eV)

tautomer A: tautomer B | ΔH (A to B) (eV) | ΔG (A to B) (eV)
- COC(=O)c1ccc(S)cc1: COC(=O)C1=CCC(=S)C=C1 | 1.102 | 1.102
- COC(=O)c1ccc(S)cc1: COC(=O)C1C=CC(=S)C=C1 | 1.182 | 1.196
- COC(=O)c1ccc(S)cc1: COC(O)=C1C=CC(=S)C=C1 | 1.553 | 1.566